Relaxed molecules, computed positions (Å). Atoms in the order of the SMILES, hydrogens last

atom x y z
O1 -3.454 -2.212 -0.115
C2 -2.281 -2.048 0.136
C3 -1.472 -0.941 -0.386
C4 -0.188 -0.838 -0.032
C5 0.736 0.243 -0.480
O6 0.074 1.087 -1.393
C7 1.234 1.043 0.709
O8 2.111 2.027 0.179
H9 -1.742 -2.750 0.798
H10 -1.940 -0.230 -1.051
H11 0.240 -1.583 0.633
H12 1.611 -0.219 -0.956
H13 0.647 1.850 -1.517
H14 0.379 1.505 1.209
H15 1.755 0.388 1.412
H16 2.290 2.682 0.855

SMILES: O=C/C=C/[C@@H](O)CO

atom x y z
C1 -1.143 -0.918 1.663
S2 -1.776 0.714 1.428
O3 -2.418 0.784 0.148
O4 -2.516 1.048 2.613
C5 -0.367 1.844 1.469
C6 0.381 2.425 0.327
C7 1.273 1.310 -0.100
C8 0.847 0.073 -0.824
C9 -0.230 0.072 -1.703
C10 -0.594 -1.089 -2.377
C11 0.142 -2.247 -2.177
Cl12 -0.308 -3.699 -3.005
C13 1.238 -2.265 -1.321
C14 1.584 -1.100 -0.652
C15 1.089 1.566 1.366
H16 -0.584 -1.236 0.791
H17 -2.029 -1.535 1.803
H18 -0.532 -0.929 2.561
H19 -0.634 2.556 2.246
H20 0.530 3.477 0.158
H21 2.241 1.665 -0.449
H22 -0.814 0.971 -1.832
H23 -1.445 -1.098 -3.042
H24 1.801 -3.176 -1.184
H25 2.430 -1.105 0.024
H26 1.836 1.892 2.069

SMILES: CS(=O)(=O)[C@@H]1[C@@H]2[C@H](c3ccc(Cl)cc3)[C@@H]21